Enthalpies of isomers (calculated, gas phase, 298.15 K)

C10H12OS (±0.5 kcal/mol):

{"isomer": "C#C[C@@H](C=C)S/C=C\\CC(C)=O", "relative_enthalpy_kcal_per_mol": 64.2}
{"isomer": "CO/C=C/[C@@H]1C[C@@H]1c1cccs1", "relative_enthalpy_kcal_per_mol": 39.7}
{"isomer": "COC1=CCC[C@@H]1c1cccs1", "relative_enthalpy_kcal_per_mol": 15.8}
{"isomer": "O=CCSCCc1ccccc1", "relative_enthalpy_kcal_per_mol": 0.0}

C18H31NO2 (±0.3 kcal/mol):

{"isomer": "O=C(N[C@@H]1CCO[C@H]2CCCCC[C@H]21)C1CCCCCC1", "relative_enthalpy_kcal_per_mol": 3.8}
{"isomer": "O=C(N[C@@H]1CCO[C@H]2CCCCC[C@@H]21)C1CCCCCC1", "relative_enthalpy_kcal_per_mol": 1.3}
{"isomer": "O=C(N[C@@H]1CCO[C@@H]2CCCCC[C@H]12)C1CCCCCC1", "relative_enthalpy_kcal_per_mol": 1.2}
{"isomer": "O=C(N[C@@H]1CCO[C@@H]2CCCCC[C@@H]12)C1CCCCCC1", "relative_enthalpy_kcal_per_mol": 0.0}

C14H24N2O3 (±0.3 kcal/mol):

{"isomer": "CC[C@@]12OCC[C@@H]1NC[C@]1(C(=O)OC)CCCN[C@@H]12", "relative_enthalpy_kcal_per_mol": 4.2}
{"isomer": "CC[C@@]12OCC[C@@H]1NC[C@]1(C(=O)OC)CCCN[C@H]12", "relative_enthalpy_kcal_per_mol": 3.9}
{"isomer": "CC[C@@]12OCC[C@@H]1NC[C@@]1(C(=O)OC)CCCN[C@H]12", "relative_enthalpy_kcal_per_mol": 1.7}
{"isomer": "CC[C@@]12OCC[C@@H]1NC[C@@]1(C(=O)OC)CCCN[C@@H]12", "relative_enthalpy_kcal_per_mol": 0.0}

C9H11NO2S (±0.2 kcal/mol):

{"isomer": "CS(=O)(=O)[C@@H]1N[C@@H]1c1ccccc1", "relative_enthalpy_kcal_per_mol": 3.7}
{"isomer": "CS(=O)(=O)[C@@H]1N[C@H]1c1ccccc1", "relative_enthalpy_kcal_per_mol": 0.0}